Isomers (computed, isolated molecules, 298.15 K)

C4H3FN2O (±0.008 eV):

| isomer | relative enthalpy (eV) |
| --- | --- |
| N#C/C=N/C(=O)CF | 0.000 |
| N#C/C=N\C(=O)CF | 0.001 |

C12H17NO2 (±0.03 eV):

| isomer | relative enthalpy (eV) |
| --- | --- |
| CC(C)(C)c1ccc(CNC(=O)O)cc1 | 0.000 |
| CC(C)[C@H](CO)NC(=O)c1ccccc1 | 0.643 |
| CN(CCCO)C(=O)Cc1ccccc1 | 0.975 |
| CC(C)(C)c1c(CO)cccc1C(N)=O | 1.095 |
| COCC[C@H](CC=O)c1ccc(N)cc1 | 1.833 |
| CC(=O)[C@H](C[C@H]1CCCO1)n1cccc1 | 1.844 |
| OCCc1ccncc1CC1(O)CCC1 | 2.088 |
| C=C(C)COCOCc1ccc(N)cc1 | 2.332 |
| C=CCCOCOCc1ccc(N)cc1 | 2.443 |
| COCN(C)/C=C/c1ccc(OC)cc1 | 2.831 |
| c1nocc1O[C@H]1CC[C@@H]2CCC[C@H]2C1 | 2.960 |
| CC(C)CCCc1ccc([N+](=O)[O-])cc1 | 3.535 |

C12H23NO3S (±0.012 eV):

| isomer | relative enthalpy (eV) |
| --- | --- |
| CCO[C@H]1C[C@@H](NOC)[C@H]2CCS[C@@H]2CCO1 | 0.000 |
| CCO[C@H]1C[C@H](NOC)[C@@H]2CCS[C@H]2CCO1 | 0.047 |
| CCO[C@H]1C[C@H](NOC)[C@H]2CCS[C@H]2CCO1 | 0.086 |
| CCO[C@H]1C[C@@H](NOC)[C@H]2CCS[C@H]2CCO1 | 0.089 |

C12H14O2S (±0.011 eV):

| isomer | relative enthalpy (eV) |
| --- | --- |
| CSc1cccc(/C=C/COC(C)=O)c1 | 0.000 |
| CSc1cccc(/C=C\COC(C)=O)c1 | 0.053 |

C8H11N5OS (±0.011 eV):

| isomer | relative enthalpy (eV) |
| --- | --- |
| N[C@]1(/N=N/c2ccncn2)C[C@H](O)CS1 | 0.000 |
| N[C@]1(/N=N/c2ccncn2)C[C@@H](O)CS1 | 0.175 |

C8H14BrNO2 (±0.01 eV):

| isomer | relative enthalpy (eV) |
| --- | --- |
| CC[C@]1(C(=O)O)CCC[C@@H](Br)N1 | 0.000 |
| CC[C@]1(C(=O)O)CCC[C@H](Br)N1 | 0.145 |